## Effects of one substituent, calculated (isolated molecules, 298.15 K, ±1.9 kJ/mol)

### Bond dissociation enthalpy

| substituent | molecule | product | bond dissociation enthalpy (kJ/mol) |
| --- | --- | --- | --- |
| dimethylamino | COc1cccc(N(C)C)c1 | [CH2]Oc1cccc(N(C)C)c1 + [H] | 407 |
| tert-butyl | COc1cccc(C(C)(C)C)c1 | [CH2]Oc1cccc(C(C)(C)C)c1 + [H] | 407 |
| cyclopropyl | COc1cccc(C2CC2)c1 | [CH2]Oc1cccc(C2CC2)c1 + [H] | 408 |
| isopropyl | COc1cccc(C(C)C)c1 | [CH2]Oc1cccc(C(C)C)c1 + [H] | 408 |
| ethyl | CCc1cccc(OC)c1 | [CH2]Oc1cccc(CC)c1 + [H] | 408 |
| methyl | COc1cccc(C)c1 | [CH2]Oc1cccc(C)c1 + [H] | 408 |
| amino | COc1cccc(N)c1 | [CH2]Oc1cccc(N)c1 + [H] | 408 |
| vinyl | C=Cc1cccc(OC)c1 | [CH2]Oc1cccc(C=C)c1 + [H] | 408 |
| phenyl | COc1cccc(-c2ccccc2)c1 | [CH2]Oc1cccc(-c2ccccc2)c1 + [H] | 408 |
| aminomethyl | COc1cccc(CN)c1 | [CH2]Oc1cccc(CN)c1 + [H] | 408 |
| methoxy | COc1cccc(OC)c1 | [CH2]Oc1cccc(OC)c1 + [H] | 408 |
| benzyl | COc1cccc(Cc2ccccc2)c1 | [CH2]Oc1cccc(Cc2ccccc2)c1 + [H] | 408 |
| acetoxy | COc1cccc(OC(C)=O)c1 | [CH2]Oc1cccc(OC(C)=O)c1 + [H] | 409 |
| methylthio | COc1cccc(SC)c1 | [CH2]Oc1cccc(SC)c1 + [H] | 409 |
| mercapto | COc1cccc(S)c1 | [CH2]Oc1cccc(S)c1 + [H] | 409 |
| hydroxy | COc1cccc(O)c1 | [CH2]Oc1cccc(O)c1 + [H] | 409 |
| hydroxymethyl | COc1cccc(CO)c1 | [CH2]Oc1cccc(CO)c1 + [H] | 409 |
| ethynyl | C#Cc1cccc(OC)c1 | C#Cc1cccc(O[CH2])c1 + [H] | 409 |
| fluoro | COc1cccc(F)c1 | [CH2]Oc1cccc(F)c1 + [H] | 410 |
| chloro | COc1cccc(Cl)c1 | [CH2]Oc1cccc(Cl)c1 + [H] | 410 |
| bromo | COc1cccc(Br)c1 | [CH2]Oc1cccc(Br)c1 + [H] | 410 |
| acetamido | COc1cccc(NC(C)=O)c1 | [CH2]Oc1cccc(NC(C)=O)c1 + [H] | 410 |
| methoxycarbonyl | COC(=O)c1cccc(OC)c1 | [CH2]Oc1cccc(C(=O)OC)c1 + [H] | 411 |
| carbamoyl | COc1cccc(C(N)=O)c1 | [CH2]Oc1cccc(C(N)=O)c1 + [H] | 411 |
| carboxy | COc1cccc(C(=O)O)c1 | [CH2]Oc1cccc(C(=O)O)c1 + [H] | 411 |
| acetyl | COc1cccc(C(C)=O)c1 | [CH2]Oc1cccc(C(C)=O)c1 + [H] | 411 |
| trifluoromethyl | COc1cccc(C(F)(F)F)c1 | [CH2]Oc1cccc(C(F)(F)F)c1 + [H] | 411 |
| methylsulfonyl | COc1cccc(S(C)(=O)=O)c1 | [CH2]Oc1cccc(S(C)(=O)=O)c1 + [H] | 411 |
| cyano | COc1cccc(C#N)c1 | [CH2]Oc1cccc(C#N)c1 + [H] | 411 |
| formyl | COc1cccc(C=O)c1 | [CH2]Oc1cccc(C=O)c1 + [H] | 411 |
| nitro | COc1cccc([N+](=O)[O-])c1 | [CH2]Oc1cccc([N+](=O)[O-])c1 + [H] | 412 |

### Proton affinity

| substituent | molecule | product | proton affinity (kJ/mol) |
| --- | --- | --- | --- |
| cyano | N#CCCN | N#CCC[NH3+] | 872 |
| nitro | NCC[N+](=O)[O-] | [NH3+]CC[N+](=O)[O-] | 884 |
| fluoro | NCCF | [NH3+]CCF | 892 |
| bromo | NCCBr | [NH3+]CCBr | 898 |
| H | ethylamine, CCN | CC[NH3+] | 912 |
| mercapto | NCCS | [NH3+]CCS | 915 |
| methyl | CCCN | CCC[NH3+] | 918 |
| hydroxy | ethanolamine, NCCO | [NH3+]CCO | 920 |
| 4-chlorophenyl | NCCc1ccc(Cl)cc1 | [NH3+]CCc1ccc(Cl)cc1 | 922 |
| chloromethyl | NCCCCl | [NH3+]CCCCl | 922 |
| phenoxy | NCCOc1ccccc1 | [NH3+]CCOc1ccccc1 | 923 |
| 4-fluorophenyl | NCCc1ccc(F)cc1 | [NH3+]CCc1ccc(F)cc1 | 923 |
| formyl | NCCC=O | [NH3+]CCC=O | 923 |
| methylsulfonyl | CS(=O)(=O)CCN | CS(=O)(=O)CC[NH3+] | 924 |
| isopropyl | CC(C)CCN | CC(C)CC[NH3+] | 925 |
| fluoromethyl | NCCCF | [NH3+]CCCF | 927 |
| tert-butyl | CC(C)(C)CCN | CC(C)(C)CC[NH3+] | 928 |
| methylthio | CSCCN | CSCC[NH3+] | 928 |
| 2-thienyl | NCCc1cccs1 | [NH3+]CCc1cccs1 | 928 |
| carboxy | NCCC(=O)O | [NH3+]CCC(=O)O | 929 |
| propynyl | CC#CCCN | CC#CCC[NH3+] | 929 |
| isopropenyl | C=C(C)CCN | C=C(C)CC[NH3+] | 932 |
| cyclopropyl | NCCC1CC1 | [NH3+]CCC1CC1 | 933 |
| trimethylsilyl | C[Si](C)(C)CCN | C[Si](C)(C)CC[NH3+] | 935 |
| dihydroxyboryl | NCCB(O)O | [NH3+]CCB(O)O | 935 |
| 2-furyl | NCCc1ccco1 | [NH3+]CCc1ccco1 | 935 |
| propargyl | C#CCCCN | C#CCCC[NH3+] | 937 |
| allyl | C=CCCCN | C=CCCC[NH3+] | 940 |
| 4-methylphenyl | Cc1ccc(CCN)cc1 | Cc1ccc(CC[NH3+])cc1 | 940 |
| acetoxy | CC(=O)OCCN | CC(=O)OCC[NH3+] | 941 |
| acetyl | CC(=O)CCN | CC(=O)CC[NH3+] | 942 |
| 4-methoxyphenyl | COc1ccc(CCN)cc1 | COc1ccc(CC[NH3+])cc1 | 942 |
| methoxycarbonyl | COC(=O)CCN | COC(=O)CC[NH3+] | 943 |
| amino | NCCN | NCC[NH3+] | 948 |
| 4-aminophenyl | NCCc1ccc(N)cc1 | Nc1ccc(CC[NH3+])cc1 | 950 |
| benzyl | NCCCc1ccccc1 | [NH3+]CCCc1ccccc1 | 953 |
| methylsulfinyl | CS(=O)CCN | CS(=O)CC[NH3+] | 953 |
| carbamoyl | NCCC(N)=O | NC(=O)CC[NH3+] | 957 |
| carboxymethyl | NCCCC(=O)O | [NH3+]CCCC(=O)O | 958 |
| 2-hydroxyethyl | NCCCCO | [NH3+]CCCCO | 962 |